Effects of one substituent (calculated, gas phase, 298.15 K, from a machine-learned potential, ±3 kJ/mol)

**Addition of methanol to the carbonyl group with CO**

substituent	molecule	product	reaction enthalpy (kJ/mol)
2-thienyl	O=C(CO)C(O)c1cccs1	COC(O)(CO)C(O)c1cccs1	-45.5
fluoromethyl	O=C(CO)C(O)CF	COC(O)(CO)C(O)CF	-43.5
H	O=C(CO)CO	COC(O)(CO)CO	-43.0
chloromethyl	O=C(CO)C(O)CCl	COC(O)(CO)C(O)CCl	-42.4
ethyl	CCC(O)C(=O)CO	CCC(O)C(O)(CO)OC	-35.8

**Bond dissociation enthalpy**

substituent	molecule	product	bond dissociation enthalpy (kJ/mol)
mercapto	CC(=O)NCCCS	[CH2]CNC(C)=O + [CH2]S	354.7
ethyl	CCCCCNC(C)=O	[CH2]CC + [CH2]CNC(C)=O	374.9
tert-butyl	CC(=O)NCCCC(C)(C)C	[CH2]CNC(C)=O + [CH2]C(C)(C)C	375.0
acetoxy	CC(=O)NCCCOC(C)=O	[CH2]CNC(C)=O + [CH2]OC(C)=O	381.3
carbamoyl	CC(=O)NCCCC(N)=O	[CH2]CNC(C)=O + [CH2]C(N)=O	382.5

substituent	molecule	product	bond dissociation enthalpy (kJ/mol)
H	O=C(NCCc1ccccc1)c1ccccc1	O=C(NCCc1ccccc1)c1[c]cccc1 + [H]	463.9
mercapto	O=C(NCCc1ccccc1)c1cccc(S)c1	O=C(NCCc1ccccc1)c1[c]c(S)ccc1 + [H]	467.8
bromo	O=C(NCCc1ccccc1)c1cccc(Br)c1	O=C(NCCc1ccccc1)c1[c]c(Br)ccc1 + [H]	470.3
hydroxy	O=C(NCCc1ccccc1)c1cccc(O)c1	O=C(NCCc1ccccc1)c1[c]c(O)ccc1 + [H]	471.3
fluoro	O=C(NCCc1ccccc1)c1cccc(F)c1	O=C(NCCc1ccccc1)c1[c]c(F)ccc1 + [H]	476.1